## Geometry (calculated, isolated molecules, Å, at the energy minimum)

18
C5H9N3S
N 2.360 -1.260 1.751
H 2.939 -1.356 2.574
N -1.095 -1.062 0.881
H -2.477 -0.926 -0.612
H -0.532 2.716 -1.956
H -1.639 2.619 -3.341
C 1.007 -0.857 2.131
N -1.540 -0.701 -0.330
C 0.541 -0.035 -0.304
C 0.172 -0.649 0.910
C -1.378 2.182 -2.380
H 2.335 -2.166 1.301
H 1.500 0.368 -0.572
H 0.482 -1.567 2.777
S -0.933 0.458 -2.708
H 1.087 0.083 2.678
C -0.596 -0.084 -1.085
H -2.233 2.238 -1.713
SMILES: CSc1cc(CN)n[nH]1